Calculated bond strengths of CCCSC(C)=O (gas phase, 298.15 K, ±1.8 kJ/mol):

| bond | radicals formed | bond dissociation enthalpy (kJ/mol) |
| --- | --- | --- |
| C-C | methyl radical ([CH3]) + [CH2]CSC(C)=O | 373.3 |
| C-C | ethyl radical ([CH2]C) + [CH2]SC(C)=O | 350.5 |
| C-S | [CH2]CC + CC(=O)[S] | 326.7 |
| C-S | CCC[S] + acetyl radical (C[C]=O) | 317.1 |
| C-C | CCCS[C]=O + methyl radical ([CH3]) | 348.6 |
| C-H | [CH2]CCSC(C)=O + hydrogen atom ([H]) | 425.3 |
| C-H | C[CH]CSC(C)=O + hydrogen atom ([H]) | 409.2 |
| C-H | CC[CH]SC(C)=O + hydrogen atom ([H]) | 398.7 |
| C-H | [CH2]C(=O)SCCC + hydrogen atom ([H]) | 406.0 |